Reaction thermochemistry, calculated (isolated molecules, 298.15 K, from a machine-learned potential, ±0.03 eV)

| reaction | type | ΔH (eV) | ΔG (eV) |
| --- | --- | --- | --- |
| CCC (propane) + CCOC(=O)c1cccc(OC)c1 → COc1cccc(C(=O)OCC(C)C)c1 + C (methane) | reverse of the exchange of groups with methane | -0.192 | -0.095 |
| COc1cc(C(=O)OCC(C)C)cc([N+](=O)[O-])c1 + O (water) → COc1cccc(C(=O)OCC(C)C)c1 + O[N+](=O)[O-] (nitric acid) | reverse of the nitration of the aromatic ring with nitric acid | 1.286 | 1.220 |
| NCCNC(=O)OCC(N)Cl + Cl (hydrogen chloride) → NCCNC(=O)OCCN + ClCl (chlorine) | reverse of the chlorination of a saturated carbon | 1.439 | 1.406 |
| NCCNC(=O)O + NCCO (ethanolamine) → NCCNC(=O)OCCN + O (water) | reverse of the hydrolysis of the C(=O)-O bond | -0.074 | -0.023 |
| CC(CNC(=O)CCl)CC(=O)O + Cl (hydrogen chloride) → CC(=O)NCC(C)CC(=O)O + ClCl (chlorine) | reverse of the chlorination of a saturated carbon | 1.144 | 1.099 |
| CC(=O)NCC(C)C + O=C=O (carbon dioxide) → CC(=O)NCC(C)CC(=O)O | reverse of the loss of carbon dioxide | 0.242 | 0.735 |
| C#Cc1nc(NC(C)=O)c([N+](=O)[O-])o1 + O (water) → C#Cc1nc(NC(C)=O)co1 + O[N+](=O)[O-] (nitric acid) | reverse of the nitration of the aromatic ring with nitric acid | 0.895 | 0.807 |
| C#Cc1nc(N)co1 + CC(=O)O (acetic acid) → C#Cc1nc(NC(C)=O)co1 + O (water) | reverse of the hydrolysis of the C(=O)-N bond | -0.202 | -0.137 |
| C=CC(CC(O)Cl)OC=CSC + Cl (hydrogen chloride) → C=CC(CCO)OC=CSC + ClCl (chlorine) | reverse of the chlorination of a saturated carbon | 1.421 | 1.391 |
| C=CC(CCO)OCC(Cl)SC → C=CC(CCO)OC=CSC + Cl (hydrogen chloride) | reverse of the addition of hydrogen chloride to the C=C bond | 0.403 | -0.128 |
| ON1CCC(Cl)(Cc2ccccc2)CC1 + Cl (hydrogen chloride) → ON1CCC(Cc2ccccc2)CC1 + ClCl (chlorine) | reverse of the chlorination of a saturated carbon | 1.401 | 1.338 |
| ON1CCC(Cc2ccc(Cl)cc2)CC1 + Cl (hydrogen chloride) → ON1CCC(Cc2ccccc2)CC1 + ClCl (chlorine) | reverse of the chlorination of the aromatic ring | 1.225 | 1.186 |
| COC1CCC(Cl)(C2CC2)CC1 + Cl (hydrogen chloride) → COC1CCC(C2CC2)CC1 + ClCl (chlorine) | reverse of the chlorination of a saturated carbon | 1.377 | 1.317 |
| CCCC1CCC(OC)CC1 → COC1CCC(C2CC2)CC1 + [H][H] (hydrogen) | reverse of the opening of the three-membered ring with hydrogen | 1.529 | 1.202 |
| CC(=O)Nc1coc(N(C)CCl)n1 + Cl (hydrogen chloride) → CC(=O)Nc1coc(N(C)C)n1 + ClCl (chlorine) | reverse of the chlorination of a saturated carbon | 1.367 | 1.323 |
| CC(=O)Nc1nc(N(C)C)oc1Cl + Cl (hydrogen chloride) → CC(=O)Nc1coc(N(C)C)n1 + ClCl (chlorine) | reverse of the chlorination of the aromatic ring | 0.912 | 0.888 |
| NCc1cc(C(N)=O)ncn1 + O=C=O (carbon dioxide) → NCc1cc(C(N)=O)nc(C(=O)O)n1 | reverse of the loss of carbon dioxide | 0.324 | 0.795 |
| COC(=O)c1nc(CN)cc(C(N)=O)n1 + O (water) → NCc1cc(C(N)=O)nc(C(=O)O)n1 + CO (methanol) | reverse of the esterification with methanol | 0.130 | 0.082 |
| O=C1OC(F)CC1O + Cl (hydrogen chloride) → O=C1OC(F)CC1Cl + O (water) | reverse of the exchange of chlorine for hydroxyl | -0.042 | -0.066 |
| O=C1OC(F)CC1(Cl)Cl + Cl (hydrogen chloride) → O=C1OC(F)CC1Cl + ClCl (chlorine) | reverse of the chlorination of a saturated carbon | 1.001 | 0.969 |
| CC(=O)Nc1cc(Cl)ccc1Br + Cl (hydrogen chloride) → CC(=O)Nc1ccccc1Br + ClCl (chlorine) | reverse of the chlorination of the aromatic ring | 1.244 | 1.226 |
| CC(=O)Nc1cccc([N+](=O)[O-])c1Br + O (water) → CC(=O)Nc1ccccc1Br + O[N+](=O)[O-] (nitric acid) | reverse of the nitration of the aromatic ring with nitric acid | 1.000 | 0.938 |
| CN=C(CN1CC(C)(Br)C1)C1(NN)CCCSC1 + O (water) → CC1(Br)CN(CC(=O)C2(NN)CCCSC2)C1 + CN (methylamine) | reverse of the imine formation with methylamine | -0.090 | -0.150 |
| CC1(Br)CN(CC=O)C1 + CC1(NN)CCCSC1 → CC1(Br)CN(CC(=O)C2(NN)CCCSC2)C1 + C (methane) | reverse of the exchange of groups with methane | -0.358 | -0.220 |